Effects of one substituent, computed (isolated molecules, 298.15 K, from a machine-learned potential, ±1.8 kJ/mol)

**Bond dissociation enthalpy**

substituent: molecule, product, bond dissociation enthalpy (kJ/mol)
H: C=C(C)C1C=C1, C=C(C)[C]1C=C1 + [H], 381
cyclopropyl: C=C(C)C1C=C1C1CC1, C=C(C)[C]1C=C1C1CC1 + [H], 379
difluoromethyl: C=C(C)C1C=C1C(F)F, C=C(C)[C]1C=C1C(F)F + [H], 386
fluoro: C=C(C)C1C=C1F, C=C(C)[C]1C=C1F + [H], 371
4-chlorophenyl: C=C(C)C1C=C1c1ccc(Cl)cc1, C=C(C)[C]1C=C1c1ccc(Cl)cc1 + [H], 369

H: C=CCCCCCl, C=CC[CH]CCCl + [H], 417
aminomethyl: C=CCCCC(Cl)CN, C=CC[CH]CC(Cl)CN + [H], 415
4-cyanophenyl: C=CCCCC(Cl)c1ccc(C#N)cc1, C=CC[CH]CC(Cl)c1ccc(C#N)cc1 + [H], 416
fluoro: C=CCCCC(F)Cl, C=CC[CH]CC(F)Cl + [H], 416
methoxycarbonyl: C=CCCCC(Cl)C(=O)OC, C=CC[CH]CC(Cl)C(=O)OC + [H], 414

**Proton affinity**

substituent: molecule, product, proton affinity (kJ/mol)
isopropenyl: C=C(C)C(=O)C=O, C=C(C)C(=O)C=[OH+], 771
phenoxy: O=CC(=O)Oc1ccccc1, O=C(C=[OH+])Oc1ccccc1, 752
cyanomethyl: N#CCC(=O)C=O, N#CCC(=O)C=[OH+], 702
difluoromethyl: O=CC(=O)C(F)F, O=C(C=[OH+])C(F)F, 705
4-pyridyl: O=CC(=O)c1ccncc1, O=C(C=[OH+])c1ccncc1, 750